# Bonds broken and formed (calculated, gas phase, 298.15 K, bond dissociation enthalpies in kcal/mol, ±0.5 kcal/mol)

NNC1CNCNC1 + hydrogen chloride (Cl) → NCl + NC1CNCNC1: ΔH 4.8 kcal/mol
  broken: N-N in NNC1CNCNC1 63.8, Cl-H in hydrogen chloride (Cl) 103.0
  formed: N-Cl in NCl 61.3, N-H in NC1CNCNC1 100.7